# Computed reaction enthalpies from bond strengths (isolated molecules, 298.15 K, bond dissociation enthalpies in kcal/mol, machine-learned potential, ±0.6 kcal/mol)

CC(=O)OCC(N)CN(C)C + hydrogen peroxide, OO -> CC(=O)OCC(O)CN(C)C + hydroxylamine, NO: ΔH -23.2 kcal/mol
  broken: C-N in CC(=O)OCC(N)CN(C)C 87.5, O-O in hydrogen peroxide, OO 50.1
  formed: C-O in CC(=O)OCC(O)CN(C)C 97.2, N-O in hydroxylamine, NO 63.6